Calculated conformers (isolated molecules, atoms numbered as in the SMILES, hydrogens last, ±0.4 kJ/mol)

CC#Cc1cn(C(=O)Oc2csnn2)c(F)c1C(=O)OC:

conformer: shape, ΔE (kJ/mol)
1: C5-N6-C7-O8 -178°; N6-C7-O9-C10 -179°; C7-O9-C10-C11 -4°; C15-C17-C18-O19 179°; C17-C18-O20-C21 -180°, 0.00
2: C5-N6-C7-O8 0°; N6-C7-O9-C10 -180°; C7-O9-C10-C11 0°; C15-C17-C18-O19 179°; C17-C18-O20-C21 180°, 0.78
3: C5-N6-C7-O8 180°; N6-C7-O9-C10 179°; C7-O9-C10-C11 4°; C15-C17-C18-O19 2°; C17-C18-O20-C21 -180°, 1.92
4: C5-N6-C7-O8 1°; N6-C7-O9-C10 179°; C7-O9-C10-C11 8°; C15-C17-C18-O19 -1°; C17-C18-O20-C21 180°, 3.33

CC#Cc1cnc([C@H](C(=O)Nc2ncns2)[C@H](C)[C@H](S)CO)s1:

1: N6-C7-C8-C9 -158°; C7-C8-C9-O10 -37°; C8-C9-N11-C12 175°; C9-N11-C12-N13 -178°; C7-C8-C17-C18 11°; hydrogen bond N11-H···O22 1.92 Å, 0.00
2: N6-C7-C8-C9 60°; C7-C8-C9-O10 132°; C8-C9-N11-C12 -172°; C9-N11-C12-N13 178°; C7-C8-C17-C18 -39°; hydrogen bond N11-H···N6 2.07 Å, 4.19
3: N6-C7-C8-C9 -134°; C7-C8-C9-O10 -49°; C8-C9-N11-C12 175°; C9-N11-C12-N13 -176°; C7-C8-C17-C18 -59°; hydrogen bond N11-H···O22 2.12 Å, 4.92
4: N6-C7-C8-C9 -103°; C7-C8-C9-O10 -110°; C8-C9-N11-C12 -176°; C9-N11-C12-N13 177°; C7-C8-C17-C18 -52°, 11.46
5: N6-C7-C8-C9 55°; C7-C8-C9-O10 -120°; C8-C9-N11-C12 -178°; C9-N11-C12-N13 178°; C7-C8-C17-C18 -45°, 16.25

CC#Cc1cnc([C@H](C(=O)Nc2ncns2)[C@@H](C)[C@@H](S)CO)s1:

1: N6-C7-C8-C9 -132°; C7-C8-C9-O10 -69°; C8-C9-N11-C12 -179°; C9-N11-C12-N13 180°; C7-C8-C17-C18 -179°, 0.00
2: N6-C7-C8-C9 39°; C7-C8-C9-O10 156°; C8-C9-N11-C12 -178°; C9-N11-C12-N13 -179°; C7-C8-C17-C18 -78°; hydrogen bond N11-H···N6 1.93 Å, 6.02
3: N6-C7-C8-C9 -108°; C7-C8-C9-O10 -106°; C8-C9-N11-C12 -175°; C9-N11-C12-N13 178°; C7-C8-C17-C18 -173°, 13.44
4: N6-C7-C8-C9 171°; C7-C8-C9-O10 126°; C8-C9-N11-C12 -177°; C9-N11-C12-N13 178°; C7-C8-C17-C18 62°, 18.63
5: N6-C7-C8-C9 91°; C7-C8-C9-O10 -64°; C8-C9-N11-C12 179°; C9-N11-C12-N13 -178°; C7-C8-C17-C18 178°, 18.90

CC#Cc1nc(C(C)(C)CC(C)=O)c(S(=O)(=O)c2nnn[nH]2)o1:

1: N5-C6-C7-C8 -46°; C6-C7-C10-C11 59°; C7-C10-C11-C12 177°; C6-C14-S15-O16 136°; C14-S15-C18-N19 -113°; hydrogen bond N22-H···O13 1.81 Å, 0.00
2: N5-C6-C7-C8 -119°; C6-C7-C10-C11 -60°; C7-C10-C11-C12 -101°; C6-C14-S15-O16 -1°; C14-S15-C18-N19 135°; hydrogen bond N22-H···O13 1.76 Å, 0.24
3: N5-C6-C7-C8 25°; C6-C7-C10-C11 -59°; C7-C10-C11-C12 -97°; C6-C14-S15-O16 -14°; C14-S15-C18-N19 -110°; hydrogen bond N22-H···O13 1.81 Å, 4.81
4: N5-C6-C7-C8 25°; C6-C7-C10-C11 -59°; C7-C10-C11-C12 -97°; C6-C14-S15-O16 121°; C14-S15-C18-N19 -111°; hydrogen bond N22-H···O13 1.81 Å, 4.81
5: N5-C6-C7-C8 -10°; C6-C7-C10-C11 55°; C7-C10-C11-C12 165°; C6-C14-S15-O16 157°; C14-S15-C18-N19 83°, 5.33

CC#Cc1nc(S(=O)(=O)NC)n[nH]1:

1: N5-C6-S7-O8 -76°; C6-S7-N10-C11 64°, 0.00
2: N5-C6-S7-O8 -52°; C6-S7-N10-C11 69°, 3.18
3: N5-C6-S7-O8 -67°; C6-S7-N10-C11 -72°, 4.18
4: N5-C6-S7-O8 -177°; C6-S7-N10-C11 -92°, 10.71

CC#Cc1nn(/C(=N\O)NO)cc1OC(F)(F)F:

1: N5-N6-C7-N8 164°; C7-N8-O9-H22 -176°; N6-C7-N10-O11 -61°; C7-N10-O11-H24 95°; C12-C13-O14-C15 -87°; hydrogen bond O11-H···N5 2.29 Å, 0.00
2: N5-N6-C7-N8 165°; C7-N8-O9-H22 -176°; N6-C7-N10-O11 -61°; C7-N10-O11-H24 94°; C12-C13-O14-C15 12°; hydrogen bond O11-H···N5 2.27 Å, 2.31
3: N5-N6-C7-N8 157°; C7-N8-O9-H22 -173°; N6-C7-N10-O11 152°; C7-N10-O11-H24 101°; C12-C13-O14-C15 -88°, 5.91
4: N5-N6-C7-N8 -157°; C7-N8-O9-H22 174°; N6-C7-N10-O11 -152°; C7-N10-O11-H24 -99°; C12-C13-O14-C15 -5°, 8.42